**Geometry, calculated (isolated molecules, Å, at the energy minimum)**

CS[C@@]1(/C(C)=N/O)CC[C@@](C)(S(N)(=O)=O)S1, C8H16N2O3S3:

32
CS[C@@]1(/C(C)=N/O)CC[C@@](C)(S(N)(=O)=O)S1 C8H16N2O3S3
C -0.85 -3.17 0.17
S -0.67 -2.37 -1.43
C -0.44 -0.63 -0.96
C -0.26 0.11 -2.26
C 0.88 -0.23 -3.18
N -1.11 1.03 -2.52
O -0.83 1.65 -3.74
C -1.55 -0.07 -0.07
C -0.99 1.16 0.64
C 0.42 0.84 1.15
C 1.31 2.08 1.23
S 0.27 0.11 2.81
N 1.74 -0.49 3.20
O 0.03 1.18 3.72
O -0.61 -1.01 2.73
S 1.11 -0.41 0.02
H -1.84 -3.00 0.60
H -0.72 -4.24 -0.01
H -0.09 -2.82 0.86
H 1.49 -1.03 -2.76
H 0.49 -0.54 -4.15
H 1.50 0.65 -3.35
H -1.54 2.28 -3.82
H -2.42 0.17 -0.67
H -1.82 -0.82 0.67
H -0.91 1.98 -0.07
H -1.63 1.48 1.46
H 1.38 2.51 0.24
H 2.31 1.83 1.57
H 0.87 2.81 1.92
H 2.05 -1.23 2.59
H 2.43 0.21 3.40

Rotational constants (GHz): 0.658, 0.303, 0.252

CS[C@@]1(/C(C)=N/O)CC[C@](C)(S(N)(=O)=O)S1, C8H16N2O3S3:

32
CS[C@@]1(/C(C)=N/O)CC[C@](C)(S(N)(=O)=O)S1 C8H16N2O3S3
C -2.15 -1.02 -2.28
S -0.53 -1.62 -1.79
C -0.37 -0.86 -0.13
C -1.40 -1.49 0.77
C -1.22 -2.91 1.21
N -2.41 -0.77 1.06
O -3.32 -1.47 1.86
C 1.07 -1.11 0.33
C 1.95 -0.11 -0.41
C 1.25 1.26 -0.38
C 1.53 2.09 -1.63
S 1.84 2.14 1.08
N 0.78 3.40 1.18
O 3.11 2.72 0.76
O 1.70 1.29 2.21
S -0.54 0.96 -0.16
H -2.15 0.07 -2.31
H -2.92 -1.37 -1.59
H -2.33 -1.41 -3.27
H -2.17 -3.45 1.13
H -0.48 -3.42 0.60
H -0.91 -2.94 2.25
H -4.00 -0.81 2.02
H 1.13 -0.94 1.41
H 1.38 -2.14 0.12
H 2.95 -0.04 0.02
H 2.05 -0.41 -1.45
H 1.15 1.55 -2.49
H 2.60 2.25 -1.73
H 1.03 3.06 -1.57
H 1.28 4.27 1.30
H 0.07 3.24 1.89

Rotational constants (GHz): 0.680, 0.284, 0.252

CS[C@@]1(/C(C)=N\O)CC[C@@](C)(S(N)(=O)=O)S1, C8H16N2O3S3:

32
CS[C@@]1(/C(C)=N\O)CC[C@@](C)(S(N)(=O)=O)S1 C8H16N2O3S3
C 3.08 1.02 -1.27
S 2.21 0.30 0.14
C 0.48 0.72 -0.26
C 0.38 2.23 -0.38
C 0.38 3.05 0.87
N 0.39 2.93 -1.46
O 0.44 2.17 -2.64
C -0.09 -0.14 -1.39
C -0.31 -1.53 -0.81
C -1.08 -1.36 0.50
C -2.59 -1.36 0.32
S -0.61 -2.70 1.63
N -1.24 -2.18 3.06
O 0.81 -2.73 1.73
O -1.35 -3.86 1.24
S -0.50 0.22 1.22
H 2.75 0.58 -2.21
H 4.13 0.78 -1.12
H 2.96 2.10 -1.30
H 0.53 4.10 0.62
H 1.18 2.72 1.53
H -0.56 2.94 1.40
H 0.43 2.86 -3.31
H 0.59 -0.17 -2.24
H -1.03 0.29 -1.73
H 0.66 -1.99 -0.61
H -0.86 -2.17 -1.49
H -2.85 -0.58 -0.40
H -2.92 -2.32 -0.06
H -3.09 -1.15 1.26
H -0.52 -1.86 3.69
H -1.83 -2.90 3.46

Rotational constants (GHz): 0.781, 0.266, 0.255

CS[C@@]1(/C(C)=N\O)CC[C@](C)(S(N)(=O)=O)S1, C8H16N2O3S3:

32
CS[C@@]1(/C(C)=N\O)CC[C@](C)(S(N)(=O)=O)S1 C8H16N2O3S3
C -3.26 1.12 -0.45
S -1.64 1.22 -1.23
C -0.54 0.66 0.12
C -0.70 1.63 1.28
C -0.01 2.96 1.18
N -1.42 1.49 2.32
O -2.11 0.26 2.40
C -0.68 -0.84 0.41
C -0.03 -1.58 -0.75
C 1.27 -0.88 -1.16
C 1.52 -0.93 -2.67
S 2.71 -1.64 -0.39
N 2.37 -1.59 1.22
O 3.83 -0.80 -0.68
O 2.72 -3.03 -0.74
S 1.16 0.84 -0.56
H -3.97 1.48 -1.20
H -3.51 0.10 -0.17
H -3.31 1.77 0.43
H 1.07 2.85 1.26
H -0.23 3.42 0.22
H -0.36 3.61 1.98
H -2.57 0.36 3.23
H -1.72 -1.12 0.52
H -0.16 -1.06 1.34
H -0.70 -1.55 -1.62
H 0.16 -2.63 -0.52
H 0.69 -0.45 -3.17
H 1.59 -1.97 -2.99
H 2.44 -0.42 -2.93
H 2.59 -2.47 1.64
H 2.82 -0.81 1.67

Rotational constants (GHz): 0.728, 0.277, 0.260

CSC1(C(C)C)CCCC1, C9H18S:

28
CSC1(C(C)C)CCCC1 C9H18S
C -1.94 0.38 -1.79
S -0.25 0.91 -1.49
C 0.22 0.11 0.10
C 0.91 -1.25 -0.11
C 2.23 -1.14 -0.87
C 0.01 -2.28 -0.79
C -0.96 0.04 1.07
C -1.19 1.49 1.52
C 0.20 2.16 1.45
C 1.14 1.12 0.81
H -2.20 0.78 -2.77
H -2.63 0.80 -1.05
H -2.04 -0.70 -1.81
H 1.13 -1.62 0.90
H 2.69 -2.12 -0.96
H 2.06 -0.75 -1.87
H 2.94 -0.49 -0.36
H -0.20 -1.98 -1.81
H -0.93 -2.41 -0.26
H 0.51 -3.25 -0.82
H -1.85 -0.43 0.66
H -0.64 -0.56 1.92
H -1.88 1.99 0.83
H -1.63 1.54 2.51
H 0.16 3.06 0.84
H 0.56 2.45 2.43
H 1.87 1.57 0.13
H 1.69 0.58 1.58

Rotational constants (GHz): 1.395, 1.039, 0.845

CS[C@@]1(C(C)C)N[C@@H]1C, C7H15NS:

24
CS[C@@]1(C(C)C)N[C@@H]1C C7H15NS
C 0.03 -2.40 1.66
S -0.63 -1.91 0.06
C 0.22 -0.36 -0.25
C -0.40 0.91 0.31
C -0.57 0.86 1.82
C -1.73 1.21 -0.37
N 1.69 -0.40 -0.26
C 0.96 -0.33 -1.54
C 1.15 0.89 -2.38
H 1.12 -2.35 1.67
H -0.26 -3.44 1.80
H -0.37 -1.80 2.47
H 0.30 1.71 0.08
H -1.33 0.14 2.10
H -0.88 1.83 2.19
H 0.37 0.59 2.31
H -2.16 2.14 0.01
H -2.45 0.41 -0.18
H -1.62 1.31 -1.45
H 2.01 -1.34 -0.11
H 0.91 -1.26 -2.10
H 1.18 1.80 -1.78
H 0.36 0.99 -3.12
H 2.10 0.82 -2.92

Rotational constants (GHz): 1.636, 1.209, 0.924